Bond strengths (computed, isolated molecules, 298.15 K, ±1.9 kJ/mol)

**CC(C)(Br)CC(=O)O**

bond: radicals formed; bond dissociation enthalpy (kJ/mol)
C-Br: C[C](C)CC(=O)O + bromine atom ([Br]); 290
C-C: C[C](C)Br + [CH2]C(=O)O; 348
C-C: methyl radical ([CH3]) + C[C](Br)CC(=O)O; 372
C-C: [CH2]C(C)(C)Br + O=[C]O; 374
C-H: CC(C)(Br)[CH]C(=O)O + hydrogen atom ([H]); 397
C-H: [CH2]C(C)(Br)CC(=O)O + hydrogen atom ([H]); 419
C-O: CC(C)(Br)C[C]=O + hydroxyl radical ([OH]); 456
O-H: CC(C)(Br)CC([O])=O + hydrogen atom ([H]); 461

**CC(C)(Br)CC(N)=O**

C-Br: C[C](C)CC(N)=O + bromine atom ([Br]); 295
C-C: C[C](C)Br + [CH2]C(N)=O; 353
C-C: [CH2]C(C)(C)Br + N[C]=O; 354
C-C: methyl radical ([CH3]) + C[C](Br)CC(N)=O; 367
C-H: CC(C)(Br)[CH]C(N)=O + hydrogen atom ([H]); 401
C-N: CC(C)(Br)C[C]=O + amino radical ([NH2]); 414
C-H: [CH2]C(C)(Br)CC(N)=O + hydrogen atom ([H]); 417
N-H: CC(C)(Br)CC([NH])=O + hydrogen atom ([H]); 471